**Bonds broken and formed, computed (isolated molecules, 298.15 K, bond dissociation enthalpies in kJ/mol, machine-learned potential, ±3 kJ/mol)**

COCNS(=O)(=O)CCc1ccccc1 + O (water) -> COCNS(=O)(=O)CCO + c1ccccc1 (benzene): ΔH 61.6 kJ/mol
  broken: C-C in COCNS(=O)(=O)CCc1ccccc1 435.6, O-H in O (water) 496.4
  formed: C-O in COCNS(=O)(=O)CCO 399.4, C-H in c1ccccc1 (benzene) 471.0

C=CC(=C)c1ccc([N+](=O)[O-])cc1 + ClCl (chlorine) -> Cl (hydrogen chloride) + C=CC(=C)c1ccc([N+](=O)[O-])cc1Cl: ΔH -116.4 kJ/mol
  broken: H-C in C=CC(=C)c1ccc([N+](=O)[O-])cc1 476.5, Cl-Cl in ClCl (chlorine) 242.0
  formed: H-Cl in Cl (hydrogen chloride) 431.1, C-Cl in C=CC(=C)c1ccc([N+](=O)[O-])cc1Cl 403.8